Reaction enthalpies from bond strengths (calculated, gas phase, 298.15 K, bond dissociation enthalpies in kJ/mol, from a machine-learned potential, ±2 kJ/mol)

Nc1ccncc1F + CCl → CN + Fc1cnccc1Cl; broken N-C in Nc1ccncc1F 452.7, C-Cl in CCl 349.7; formed N-C in CN 352.4, C-Cl in Fc1cnccc1Cl 401.7; ΔH 802.4 - 754.1 = 48.3 kJ/mol

Nc1cnccc1F + BrBr → Fc1ccncc1Br + NBr; broken C-N in Nc1cnccc1F 444.4, Br-Br in BrBr 192.5; formed C-Br in Fc1ccncc1Br 343.0, N-Br in NBr 217.8; ΔH 636.9 - 560.8 = 76.1 kJ/mol

O=Cc1ccncc1F + O → O=CO + Fc1cccnc1; broken C-C in O=Cc1ccncc1F 407.7, O-H in O 496.4; formed C-O in O=CO 456.8, C-H in Fc1cccnc1 479.6; ΔH 904.1 - 936.4 = -32.3 kJ/mol

O=Cc1ccncc1O + ClCl → O=Cc1ccnc(Cl)c1O + Cl; broken C-H in O=Cc1ccncc1O 452.4, Cl-Cl in ClCl 242.0; formed C-Cl in O=Cc1ccnc(Cl)c1O 384.2, H-Cl in Cl 431.1; ΔH 694.4 - 815.3 = -120.9 kJ/mol

O=Cc1cnccc1S + F → O=Cc1cnccc1F + S; broken C-S in O=Cc1cnccc1S 378.7, F-H in F 570.3; formed C-F in O=Cc1cnccc1F 523.3, S-H in S 380.5; ΔH 949.0 - 903.8 = 45.2 kJ/mol

OCc1ccncc1F + BrBr → Fc1cnccc1Br + OCBr; broken C-C in OCc1ccncc1F 424.2, Br-Br in BrBr 192.5; formed C-Br in Fc1cnccc1Br 340.8, C-Br in OCBr 287.5; ΔH 616.7 - 628.3 = -11.6 kJ/mol

OCc1cnccc1F + Cl → OC(Cl)c1cnccc1F + [H][H]; broken C-H in OCc1cnccc1F 347.3, Cl-H in Cl 431.1; formed C-Cl in OC(Cl)c1cnccc1F 292.6, H-H in [H][H] 435.4; ΔH 778.4 - 728.0 = 50.4 kJ/mol

Oc1ccncc1Br + N → Nc1ccncc1Br + O; broken C-O in Oc1ccncc1Br 483.6, N-H in N 448.6; formed C-N in Nc1ccncc1Br 456.2, O-H in O 496.4; ΔH 932.2 - 952.6 = -20.4 kJ/mol

Oc1ccncc1Cl + C → Cc1cnccc1O + Cl; broken C-Cl in Oc1ccncc1Cl 411.9, C-H in C 438.0; formed C-C in Cc1cnccc1O 439.6, Cl-H in Cl 431.1; ΔH 849.9 - 870.7 = -20.8 kJ/mol